Computed conformers of O=C/C=C\C=C\C1CCC1 (gas phase, atoms numbered as in the SMILES, hydrogens last, machine-learned potential, ±0.004 eV)

conformer	shape	relative energy (eV)
1	O1-C2-C3-C4 180°; C3-C4-C5-C6 179°; C5-C6-C7-C8 -127°	0.000
2	O1-C2-C3-C4 179°; C3-C4-C5-C6 -180°; C5-C6-C7-C8 -132°	0.042
3	O1-C2-C3-C4 180°; C3-C4-C5-C6 180°; C5-C6-C7-C8 -53°	0.081
4	O1-C2-C3-C4 -170°; C3-C4-C5-C6 42°; C5-C6-C7-C8 -129°	0.128
5	O1-C2-C3-C4 171°; C3-C4-C5-C6 -43°; C5-C6-C7-C8 -116°	0.145